Computed bonds broken and formed (gas phase, 298.15 K, bond dissociation enthalpies in kJ/mol, machine-learned potential, ±2 kJ/mol)

NC1CC(C2CC2)OC1=O + O -> OC1CC1 + NC1CCOC1=O
Broken: C-C in NC1CC(C2CC2)OC1=O 414, O-H in O 496
Formed: C-O in OC1CC1 430, C-H in NC1CCOC1=O 408
ΔH = 910 - 838 = 72 kJ/mol